## Electron affinities of radicals, computed (isolated molecules, 298.15 K, machine-learned potential, ±0.5 kcal/mol)

| radical | anion | electron affinity (kcal/mol) |
| --- | --- | --- |
| CSC1=CC[CH]S1(=O)=O | CSC1=CC[CH-]S1(=O)=O | 46.5 |